Enthalpies of isomers (calculated, gas phase, 298.15 K):

C8H8N4O4S3 (±0.04 eV)

| isomer | enthalpy above the lowest of these (eV) |
| --- | --- |
| CSc1nnc(OC(=O)c2cc(S(C)(=O)=O)sn2)[nH]1 | 0.346 |
| CCOc1cc(C(=O)c2nsc(S(N)(=O)=O)n2)sn1 | 0.000 |

C10H12N2O3 (±0.011 eV)

| isomer | enthalpy above the lowest of these (eV) |
| --- | --- |
| Cc1ccc(N)c(C(=O)OC/C=N/O)c1 | 0.000 |
| Cc1ccc(N)c(C(=O)OC/C=N\O)c1 | 0.008 |

C15H14FNO (±0.03 eV)

| isomer | enthalpy above the lowest of these (eV) |
| --- | --- |
| O=N[C@@H](CCc1ccccc1)c1ccc(F)cc1 | 2.735 |
| COc1ccc(N2C[C@@H]2c2ccc(F)cc2)cc1 | 2.208 |
| CC(=O)[C@@H](Cc1ccccc1F)c1ccccn1 | 0.520 |
| O=CC[C@@H](Cc1ccncc1)c1ccc(F)cc1 | 0.924 |
| O=C(CCc1ccccc1)Nc1cccc(F)c1 | 0.000 |
| O=C(NCF)c1cccc(Cc2ccccc2)c1 | 0.003 |
| C=C[C@@H](N/C=C/c1ccc(F)cc1)c1ccco1 | 2.520 |
| O/N=C(\CCc1ccccc1)c1ccc(F)cc1 | 1.915 |
| C/N=C(/Cc1ccc(F)cc1)Oc1ccccc1 | 1.196 |
| Nc1ccc(/C=C\OCc2ccc(F)cc2)cc1 | 1.368 |
| O=C(CF)Nc1cccc(Cc2ccccc2)c1 | 0.126 |
| Nc1ccc(CC(=O)Cc2ccc(F)cc2)cc1 | 0.395 |

C6H12N2 (±0.008 eV)

| isomer | enthalpy above the lowest of these (eV) |
| --- | --- |
| NC/N=C/CC1CC1 | 0.000 |
| NC/N=C\CC1CC1 | 0.129 |

C13H23NO2 (±0.03 eV)

| isomer | enthalpy above the lowest of these (eV) |
| --- | --- |
| CC(=O)C1(OCN2CCCC2)CCCCC1 | 1.283 |
| C[C@@H]1CC[C@H]1NC(=O)[C@@H]1CCCCCCO1 | 1.395 |
| O=C[C@@H]1CCC[C@@H](COC2CCNCC2)C1 | 1.414 |
| CC(C)[C@@H]1CC[C@@H]2CCC[C@H]([N+](=O)[O-])[C@H]2C1 | 2.542 |
| C1C[C@@H]2C[C@@H]3COCC[C@H]3CN[C@@H]2CCO1 | 1.835 |
| CC[C@@]12CCCC[C@]1(NC(C)=O)CC[C@H]2O | 0.000 |
| C1CC[C@@H]2OC[C@@H](NC[C@@H]3CCOC3)[C@@H]2C1 | 1.632 |
| O=C(C[C@@H]1CCOC1)[C@H]1CCCCCNC1 | 1.788 |
| COC(=O)[C@@H]1CCCN[C@H]2CCC[C@@H](C)[C@@H]21 | 0.585 |
| OCC[C@@H]1C[C@H]2CCO[C@@H]3CCCCN[C@]123 | 2.052 |
| C1CC[C@@H]2CCCO[C@H]3CCNC[C@@]23OC1 | 1.736 |
| COC(=O)[C@@H]1CNC[C@H]2CCCCCC[C@H]21 | 0.885 |

C5H6F3NO3 (±0.02 eV)

| isomer | enthalpy above the lowest of these (eV) |
| --- | --- |
| CC(=O)/C(COC(F)(F)F)=N/O | 2.291 |
| CC(=O)C/C(=N\O)OC(F)(F)F | 2.224 |
| O/N=C(/COC(F)(F)F)[C@@H]1CO1 | 3.516 |
| CO[C@@](O)(C#N)COC(F)(F)F | 1.484 |
| COC(=O)C/C(=N\O)C(F)(F)F | 2.070 |
| N=C(COC(F)(F)F)CC(=O)O | 0.366 |
| N=C(CCC(=O)O)OC(F)(F)F | 0.000 |
| O=C(O)C[C@@H]1N[C@@H]1OC(F)(F)F | 1.039 |

C10H9F2NO (±0.01 eV)

| isomer | enthalpy above the lowest of these (eV) |
| --- | --- |
| O=C1N[C@@H](c2ccccc2)[C@H]1C(F)F | 0.089 |
| O=C1N[C@@H](c2ccccc2)[C@@H]1C(F)F | 0.000 |

C5H8O2S (±0.008 eV)

| isomer | enthalpy above the lowest of these (eV) |
| --- | --- |
| C1OC[C@@H]2SC[C@H]2O1 | 0.364 |
| C1OC[C@@H]2SC[C@@H]2O1 | 0.000 |